Conformers (calculated, isolated molecules, atoms numbered as in the SMILES, hydrogens last, ±0.4 kJ/mol):

**CC[C@@H]1CC[C@@H](NC(=O)Nc2nc[nH]c2NC)OC1**

{"conformer": "1", "shape": "C1-C2-C3-C4 -173°; C5-C6-N7-C8 -156°; C6-N7-C8-O9 28°; N7-C8-N10-C11 28°; C8-N10-C11-N12 -132°; C2 on C3 equatorial; N7 on C6 equatorial; hydrogen bond N16-H···O18 2.09 Å", "delta_e_kj_per_mol": 0.0}
{"conformer": "2", "shape": "C1-C2-C3-C4 63°; C5-C6-N7-C8 -158°; C6-N7-C8-O9 18°; N7-C8-N10-C11 -169°; C8-N10-C11-N12 141°; C2 on C3 equatorial; N7 on C6 equatorial; hydrogen bond N16-H···O9 2.05 Å", "delta_e_kj_per_mol": 3.6}
{"conformer": "3", "shape": "C1-C2-C3-C4 -63°; C5-C6-N7-C8 -87°; C6-N7-C8-O9 13°; N7-C8-N10-C11 -169°; C8-N10-C11-N12 141°; C2 on C3 equatorial; N7 on C6 equatorial; hydrogen bond N16-H···O9 2.02 Å", "delta_e_kj_per_mol": 4.4}
{"conformer": "4", "shape": "C1-C2-C3-C4 -179°; C5-C6-N7-C8 -177°; C6-N7-C8-O9 179°; N7-C8-N10-C11 -178°; C8-N10-C11-N12 145°; hydrogen bond N10-H···O18 2.09 Å; hydrogen bond N16-H···O9 2.02 Å", "delta_e_kj_per_mol": 20.6}
{"conformer": "5", "shape": "C1-C2-C3-C4 -167°; C5-C6-N7-C8 -70°; C6-N7-C8-O9 13°; N7-C8-N10-C11 -169°; C8-N10-C11-N12 140°; hydrogen bond N16-H···O9 2.04 Å", "delta_e_kj_per_mol": 23.7}

**CC[C@@H]1CC[C@H](NC(=O)Nc2nc[nH]c2NC)OC1**

{"conformer": "1", "shape": "C1-C2-C3-C4 -169°; C5-C6-N7-C8 158°; C6-N7-C8-O9 -30°; N7-C8-N10-C11 -26°; C8-N10-C11-N12 130°; C2 on C3 axial; N7 on C6 equatorial; hydrogen bond N16-H···O18 2.06 Å", "delta_e_kj_per_mol": 0.0}
{"conformer": "2", "shape": "C1-C2-C3-C4 -61°; C5-C6-N7-C8 157°; C6-N7-C8-O9 -24°; N7-C8-N10-C11 -174°; C8-N10-C11-N12 140°; C2 on C3 axial; N7 on C6 equatorial; hydrogen bond N16-H···O9 2.04 Å", "delta_e_kj_per_mol": 1.9}
{"conformer": "3", "shape": "C1-C2-C3-C4 -63°; C5-C6-N7-C8 158°; C6-N7-C8-O9 -13°; N7-C8-N10-C11 167°; C8-N10-C11-N12 -139°; C2 on C3 equatorial; N7 on C6 axial; hydrogen bond N16-H···O9 2.03 Å", "delta_e_kj_per_mol": 4.1}
{"conformer": "4", "shape": "C1-C2-C3-C4 -174°; C5-C6-N7-C8 76°; C6-N7-C8-O9 -14°; N7-C8-N10-C11 -170°; C8-N10-C11-N12 141°; C2 on C3 equatorial; N7 on C6 axial; hydrogen bond N16-H···O9 2.02 Å", "delta_e_kj_per_mol": 7.9}
{"conformer": "5", "shape": "C1-C2-C3-C4 -63°; C5-C6-N7-C8 76°; C6-N7-C8-O9 -14°; N7-C8-N10-C11 -7°; C8-N10-C11-N12 -122°; C2 on C3 equatorial; N7 on C6 axial", "delta_e_kj_per_mol": 9.2}

**CC(=O)Nc1ccnc(N(C)C)n1**

{"conformer": "1", "shape": "C1-C2-N4-C5 -177°; C2-N4-C5-C6 1°; N8-C9-N10-C11 169°", "delta_e_kj_per_mol": 0.0}
{"conformer": "2", "shape": "C1-C2-N4-C5 -1°; C2-N4-C5-C6 178°; N8-C9-N10-C11 12°", "delta_e_kj_per_mol": 9.9}
{"conformer": "3", "shape": "C1-C2-N4-C5 -1°; C2-N4-C5-C6 6°; N8-C9-N10-C11 -13°", "delta_e_kj_per_mol": 14.5}
{"conformer": "4", "shape": "C1-C2-N4-C5 178°; C2-N4-C5-C6 171°; N8-C9-N10-C11 11°", "delta_e_kj_per_mol": 27.1}

**C=C[C@@H](OC(=O)Cc1cccs1)c1ccncc1**

{"conformer": "1", "shape": "C1-C2-C3-O4 -127°; C2-C3-O4-C5 -163°; C3-O4-C5-O6 10°; O4-C5-C7-C8 71°; C5-C7-C8-C9 74°", "delta_e_kj_per_mol": 0.0}
{"conformer": "2", "shape": "C1-C2-C3-O4 -128°; C2-C3-O4-C5 -163°; C3-O4-C5-O6 10°; O4-C5-C7-C8 73°; C5-C7-C8-C9 71°", "delta_e_kj_per_mol": 0.0}
{"conformer": "3", "shape": "C1-C2-C3-O4 125°; C2-C3-O4-C5 -166°; C3-O4-C5-O6 9°; O4-C5-C7-C8 75°; C5-C7-C8-C9 71°", "delta_e_kj_per_mol": 0.2}
{"conformer": "4", "shape": "C1-C2-C3-O4 -2°; C2-C3-O4-C5 -168°; C3-O4-C5-O6 10°; O4-C5-C7-C8 70°; C5-C7-C8-C9 76°", "delta_e_kj_per_mol": 0.6}
{"conformer": "5", "shape": "C1-C2-C3-O4 115°; C2-C3-O4-C5 -95°; C3-O4-C5-O6 2°; O4-C5-C7-C8 62°; C5-C7-C8-C9 76°", "delta_e_kj_per_mol": 3.7}

**C1CC[C@@H]2N[C@@H]3CCNC[C@@H]3[C@@H]2NC1**

{"conformer": "1", "shape": "N5 on C6 axial; C12 on C11 equatorial", "delta_e_kj_per_mol": 0.0}
{"conformer": "2", "shape": "N5 on C6 axial; C12 on C11 equatorial", "delta_e_kj_per_mol": 7.5}
{"conformer": "3", "shape": "differs in other angles", "delta_e_kj_per_mol": 21.6}
{"conformer": "4", "shape": "differs in other angles", "delta_e_kj_per_mol": 21.6}
{"conformer": "5", "shape": "differs in other angles", "delta_e_kj_per_mol": 29.9}

**C1CC[C@@H]2N[C@@H]3CCNC[C@H]3[C@H]2NC1**

{"conformer": "1", "shape": "N5 on C6 equatorial; C12 on C11 equatorial", "delta_e_kj_per_mol": 0.0}
{"conformer": "2", "shape": "N5 on C6 equatorial; C12 on C11 equatorial", "delta_e_kj_per_mol": 8.1}
{"conformer": "3", "shape": "differs in other angles", "delta_e_kj_per_mol": 21.7}
{"conformer": "4", "shape": "differs in other angles", "delta_e_kj_per_mol": 23.2}
{"conformer": "5", "shape": "differs in other angles", "delta_e_kj_per_mol": 30.1}